# Bonds broken and formed (calculated, gas phase, 298.15 K, bond dissociation enthalpies in kJ/mol, ±2 kJ/mol)

NCc1nc(C(=O)O)cs1 + N (ammonia) -> NCN + O=C(O)c1cscn1: ΔH 48.0 kJ/mol
  broken: C-C in NCc1nc(C(=O)O)cs1 415.3, N-H in N (ammonia) 448.6
  formed: C-N in NCN 342.5, C-H in O=C(O)c1cscn1 473.4

NCc1nc(Cc2ccccc2)cs1 + Cl (hydrogen chloride) -> NCc1nc(Cl)cs1 + Cc1ccccc1 (toluene): ΔH 44.2 kJ/mol
  broken: C-C in NCc1nc(Cc2ccccc2)cs1 392.7, Cl-H in Cl (hydrogen chloride) 431.1
  formed: C-Cl in NCc1nc(Cl)cs1 404.9, C-H in Cc1ccccc1 (toluene) 374.7

NCc1nc(Cl)cs1 + Cl (hydrogen chloride) -> Clc1csc(Cl)n1 + CN (methylamine): ΔH 60.9 kJ/mol
  broken: C-C in NCc1nc(Cl)cs1 408.1, Cl-H in Cl (hydrogen chloride) 431.1
  formed: C-Cl in Clc1csc(Cl)n1 390.5, C-H in CN (methylamine) 387.8

Nc1csc(C(F)(F)F)n1 + ClCl (chlorine) -> FC(F)(F)c1nc(Cl)cs1 + NCl: ΔH 30.4 kJ/mol
  broken: C-N in Nc1csc(C(F)(F)F)n1 449.9, Cl-Cl in ClCl (chlorine) 242.0
  formed: C-Cl in FC(F)(F)c1nc(Cl)cs1 405.1, N-Cl in NCl 256.4